Reaction thermochemistry, computed (isolated molecules, 298.15 K, ±3 kJ/mol)

reaction: type, ΔH (kJ/mol), ΔG (kJ/mol)
Cc1cnn(CCl)n1 + Cl (hydrogen chloride) ⇌ Cc1cnn(C)n1 + ClCl (chlorine): reverse of the chlorination of a saturated carbon, 110, 106
Cc1nn(C)nc1[N+](=O)[O-] + O (water) ⇌ Cc1cnn(C)n1 + O[N+](=O)[O-] (nitric acid): reverse of the nitration of the aromatic ring with nitric acid, 108, 100